Dissociation curves, calculated (gas phase, molecules kept rigid in the shapes that they have in contact, zero with the same shapes far apart, from a machine-learned potential, ±0.1 kcal/mol):

ammonium, [NH4+] and methylphosphine, CP, H···P:

distance (Å),interaction energy (kcal/mol)
1.81,-13.7
2.01,-19.2
2.21,-20.5
2.41,-19.7
2.61,-18.0
2.91,-15.0
3.21,-12.2
3.71,-8.7
4.21,-6.3
5.21,-3.5
6.21,-2.1
8.21,-1.1

OCC/C=C/Br and thiophene, c1ccsc1, Br···C:

distance (Å),interaction energy (kcal/mol)
3.45,-5.0
3.65,-6.3
3.85,-6.6
4.05,-6.4
4.25,-5.9
4.55,-5.1
4.85,-4.3
5.35,-3.1
5.85,-2.2
6.85,-0.9
7.85,-0.4
9.85,-0.1

N=C(N)CC=O and methanol, CO, O···H:

distance (Å),interaction energy (kcal/mol)
1.50,-6.0
1.70,-10.4
1.90,-11.4
2.10,-10.9
2.30,-9.7
2.60,-7.6
2.90,-5.6
3.40,-3.2
3.90,-1.7
4.90,-0.6
5.90,-0.2
7.90,-0.1